Computed deprotonation enthalpies of C=CC(OCC=CO)c1ccncc1 (gas phase, 298.15 K, from a machine-learned potential, ±2 kJ/mol)

| ion formed | atom | deprotonation enthalpy (kJ/mol) |
| --- | --- | --- |
| C=CC(OCC=C[O-])c1ccncc1 | O | 1442 |